Vibrations (calculated, isolated molecules, harmonic)

**NC(=O)C[C@@H]1CCCS1, C6H11NOS**

Vibrational wavenumbers, cm⁻¹: 48, 65, 104, 194, 244, 270, 377, 420, 460, 480, 526, 543, 629, 647, 701, 747, 841, 863, 899, 908, 946, 997, 1040, 1047, 1070, 1124, 1150, 1183, 1226, 1243, 1276, 1303, 1316, 1342, 1357, 1379, 1419, 1479, 1486, 1490, 1505, 1630, 1760, 3045, 3049, 3055, 3063, 3066, 3099, 3107, 3118, 3132, 3541, 3696
Zero-point energy: 446.9 kJ/mol
Entropy at 298.15 K (vibrations below 60 cm^-1 counted as 60): 399.1 J/(mol K)
Rotational constants (GHz): 2.354, 0.984, 0.891

**NC(=O)CC[C@@]12C[C@@]3(NO)CCS[C@]31N[C@@H](F)O2, C10H16FN3O3S**

Vibrational wavenumbers, cm⁻¹: 46, 55, 69, 92, 102, 114, 141, 144, 201, 213, 230, 263, 286, 317, 338, 350, 376, 401, 432, 449, 459, 491, 493, 523, 536, 553, 582, 603, 629, 652, 697, 717, 738, 801, 817, 836, 852, 881, 894, 907, 933, 953, 975, 984, 993, 1020, 1039, 1065, 1070, 1093, 1097, 1119, 1128, 1146, 1178, 1189, 1205, 1215, 1226, 1267, 1276, 1288, 1299, 1329, 1342, 1357, 1367, 1374, 1381, 1398, 1430, 1440, 1470, 1476, 1480, 1482, 1492, 1520, 1640, 1767, 3053, 3058, 3064, 3074, 3086, 3100, 3108, 3120, 3140, 3148, 3149, 3449, 3583, 3585, 3712, 3834
Zero-point energy: 724.0 kJ/mol
Entropy at 298.15 K (vibrations below 60 cm^-1 counted as 60): 545.9 J/(mol K)
Rotational constants (GHz): 0.746, 0.284, 0.271

**NC(=O)CCCS(=O)(=O)c1nc(C(F)(F)F)c(C(F)F)s1, C9H9F5N2O3S2**

Vibrational wavenumbers, cm⁻¹: 13, 19, 22, 39, 50, 53, 83, 91, 109, 122, 141, 173, 177, 203, 227, 250, 276, 308, 324, 324, 351, 370, 421, 437, 444, 460, 490, 506, 544, 551, 559, 572, 602, 625, 642, 695, 714, 728, 750, 755, 779, 781, 854, 897, 922, 1005, 1009, 1095, 1102, 1113, 1122, 1124, 1158, 1188, 1197, 1207, 1217, 1228, 1240, 1288, 1316, 1347, 1383, 1386, 1387, 1395, 1408, 1424, 1443, 1476, 1486, 1498, 1592, 1639, 1764, 3055, 3058, 3081, 3105, 3124, 3139, 3148, 3580, 3716
Zero-point energy: 518.5 kJ/mol
Entropy at 298.15 K (vibrations below 60 cm^-1 counted as 60): 633.0 J/(mol K)
Rotational constants (GHz): 0.435, 0.144, 0.134

**NC(=O)CCOC1CCCCC1, C9H17NO2**

Vibrational wavenumbers, cm⁻¹: 17, 31, 52, 118, 139, 214, 222, 246, 288, 330, 346, 368, 429, 447, 473, 495, 538, 568, 648, 723, 798, 808, 821, 856, 883, 905, 912, 945, 995, 1011, 1049, 1066, 1073, 1096, 1104, 1128, 1142, 1151, 1184, 1218, 1236, 1274, 1287, 1291, 1297, 1343, 1345, 1348, 1372, 1386, 1387, 1397, 1403, 1404, 1439, 1461, 1487, 1493, 1494, 1500, 1513, 1524, 1625, 1761, 2968, 3003, 3019, 3021, 3026, 3027, 3032, 3043, 3063, 3080, 3081, 3085, 3088, 3093, 3128, 3568, 3722
Zero-point energy: 681.6 kJ/mol
Entropy at 298.15 K (vibrations below 60 cm^-1 counted as 60): 459.9 J/(mol K)
Rotational constants (GHz): 2.405, 0.378, 0.373

**NC(=O)CCOc1ncc[nH]1, C6H9N3O2**

Vibrational wavenumbers, cm⁻¹: 46, 75, 88, 115, 205, 271, 294, 359, 422, 434, 486, 527, 579, 634, 666, 694, 700, 747, 758, 832, 858, 912, 931, 999, 1041, 1054, 1079, 1088, 1138, 1161, 1187, 1242, 1302, 1310, 1334, 1382, 1390, 1423, 1484, 1508, 1526, 1564, 1618, 1648, 1766, 3078, 3085, 3143, 3161, 3270, 3297, 3486, 3687, 3698
Zero-point energy: 423.4 kJ/mol
Entropy at 298.15 K (vibrations below 60 cm^-1 counted as 60): 416.8 J/(mol K)
Rotational constants (GHz): 2.652, 0.642, 0.540

**NC(=O)CCc1cccnc1, C8H10N2O**

Vibrational wavenumbers, cm⁻¹: 28, 37, 85, 136, 188, 200, 308, 349, 408, 436, 499, 530, 566, 614, 636, 683, 730, 792, 800, 823, 944, 955, 974, 983, 1008, 1044, 1045, 1063, 1095, 1137, 1183, 1221, 1234, 1252, 1278, 1314, 1372, 1374, 1426, 1461, 1474, 1490, 1514, 1621, 1630, 1641, 1764, 3042, 3061, 3091, 3118, 3144, 3175, 3193, 3208, 3611, 3754
Zero-point energy: 453.0 kJ/mol
Entropy at 298.15 K (vibrations below 60 cm^-1 counted as 60): 420.0 J/(mol K)
Rotational constants (GHz): 2.107, 0.709, 0.656